# Bond dissociation enthalpies, computed (gas phase, 298.15 K, ±0.4 kcal/mol)

## C=CC(O)O

bond: radicals formed, bond dissociation enthalpy (kcal/mol)
- C-C: [CH]=C (vinyl radical) + O[CH]O, 100.5
- C-O: C=C[CH]O + [OH] (hydroxyl radical), 83.4
- C-H: [CH]=CC(O)O + [H] (hydrogen atom), 111.6
- C-H: C=[C]C(O)O + [H] (hydrogen atom), 110.8
- C-H: C=C[C](O)O + [H] (hydrogen atom), 81.1
- O-H: C=CC([O])O + [H] (hydrogen atom), 106.4

## C=CC(O)OC(C)=O

- C-C: [CH]=C (vinyl radical) + CC(=O)O[CH]O, 100.0
- C-O: C=C[CH]OC(C)=O + [OH] (hydroxyl radical), 86.5
- C-O: C=C[CH]O + CC([O])=O, 77.1
- C-O: C=CC([O])O + C[C]=O (acetyl radical), 100.2
- C-C: C=CC(O)O[C]=O + [CH3] (methyl radical), 95.0
- C-H: [CH]=CC(O)OC(C)=O + [H] (hydrogen atom), 111.9
- C-H: C=[C]C(O)OC(C)=O + [H] (hydrogen atom), 111.6
- C-H: C=C[C](O)OC(C)=O + [H] (hydrogen atom), 85.3
- O-H: C=CC([O])OC(C)=O + [H] (hydrogen atom), 109.0
- C-H: [CH2]C(=O)OC(O)C=C + [H] (hydrogen atom), 98.5

## C=CC(O)P(C)C

- C-C: [CH]=C (vinyl radical) + CP(C)[CH]O, 93.8
- C-O: C=C[CH]P(C)C + [OH] (hydroxyl radical), 78.0
- C-P: C=C[CH]O + C[P]C, 52.9
- C-P: C=CC(O)[P]C + [CH3] (methyl radical), 75.5
- C-H: [CH]=CC(O)P(C)C + [H] (hydrogen atom), 111.3
- C-H: C=[C]C(O)P(C)C + [H] (hydrogen atom), 109.1
- C-H: C=C[C](O)P(C)C + [H] (hydrogen atom), 78.1
- O-H: C=CC([O])P(C)C + [H] (hydrogen atom), 95.6
- C-H: [CH2]P(C)C(O)C=C + [H] (hydrogen atom), 98.3

## C=CC(O)SC

- C-C: [CH]=C (vinyl radical) + CS[CH]O, 95.0
- C-O: C=C[CH]SC + [OH] (hydroxyl radical), 78.5
- C-S: C=C[CH]O + C[S], 56.0
- C-S: C=CC(O)[S] + [CH3] (methyl radical), 75.2
- C-H: [CH]=CC(O)SC + [H] (hydrogen atom), 111.9
- C-H: C=[C]C(O)SC + [H] (hydrogen atom), 110.2
- C-H: C=C[C](O)SC + [H] (hydrogen atom), 80.3
- O-H: C=CC([O])SC + [H] (hydrogen atom), 103.0
- C-H: [CH2]SC(O)C=C + [H] (hydrogen atom), 95.2

## C=CC(O)[N+](=O)[O-]

- C-C: [CH]=C (vinyl radical) + O=[N+]([O-])[CH]O, 89.2
- C-O: C=C[CH][N+](=O)[O-] + [OH] (hydroxyl radical), 82.6
- C-H: [CH]=CC(O)[N+](=O)[O-] + [H] (hydrogen atom), 112.5
- C-H: C=[C]C(O)[N+](=O)[O-] + [H] (hydrogen atom), 111.3
- C-H: C=C[C](O)[N+](=O)[O-] + [H] (hydrogen atom), 76.3
- O-H: C=CC([O])[N+](=O)[O-] + [H] (hydrogen atom), 110.3
- C-N: C=C[CH]O + O=[N+][O-], 44.9

## C=CC(O)[SiH3]

- C-C: [CH]=C (vinyl radical) + O[CH][SiH3], 92.1
- C-O: C=C[CH][SiH3] + [OH] (hydroxyl radical), 75.6
- C-Si: C=C[CH]O + [SiH3], 62.8
- C-H: [CH]=CC(O)[SiH3] + [H] (hydrogen atom), 111.9
- C-H: C=[C]C(O)[SiH3] + [H] (hydrogen atom), 108.7
- C-H: C=C[C](O)[SiH3] + [H] (hydrogen atom), 76.7
- O-H: C=CC([O])[SiH3] + [H] (hydrogen atom), 96.0
- Si-H: C=CC(O)[SiH2] + [H] (hydrogen atom), 92.3

## C=CC(O)c1ccc(C)cc1

- C-C: [CH]=C (vinyl radical) + Cc1ccc([CH]O)cc1, 85.1
- C-O: C=C[CH]c1ccc(C)cc1 + [OH] (hydroxyl radical), 72.9
- C-C: C=C[CH]O + Cc1cc[c]cc1, 83.5
- C-C: C=CC(O)c1cc[c]cc1 + [CH3] (methyl radical), 103.3
- C-H: [CH]=CC(O)c1ccc(C)cc1 + [H] (hydrogen atom), 111.3
- C-H: C=[C]C(O)c1ccc(C)cc1 + [H] (hydrogen atom), 109.1
- C-H: C=C[C](O)c1ccc(C)cc1 + [H] (hydrogen atom), 76.6
- O-H: C=CC([O])c1ccc(C)cc1 + [H] (hydrogen atom), 106.5
- C-H: C=CC(O)c1[c]cc(C)cc1 + [H] (hydrogen atom), 112.6
- C-H: C=CC(O)c1c[c]c(C)cc1 + [H] (hydrogen atom), 112.6
- C-H: [CH2]c1ccc(C(O)C=C)cc1 + [H] (hydrogen atom), 89.3

## C=CC(O)c1ccc(Cl)cc1

- C-C: [CH]=C (vinyl radical) + O[CH]c1ccc(Cl)cc1, 84.8
- C-O: C=C[CH]c1ccc(Cl)cc1 + [OH] (hydroxyl radical), 73.0
- C-C: C=C[CH]O + Clc1cc[c]cc1, 84.1
- C-Cl: C=CC(O)c1cc[c]cc1 + [Cl] (chlorine atom), 97.3
- C-H: [CH]=CC(O)c1ccc(Cl)cc1 + [H] (hydrogen atom), 111.3
- C-H: C=[C]C(O)c1ccc(Cl)cc1 + [H] (hydrogen atom), 109.3
- C-H: C=C[C](O)c1ccc(Cl)cc1 + [H] (hydrogen atom), 76.9
- O-H: C=CC([O])c1ccc(Cl)cc1 + [H] (hydrogen atom), 107.0
- C-H: C=CC(O)c1[c]cc(Cl)cc1 + [H] (hydrogen atom), 113.0
- C-H: C=CC(O)c1c[c]c(Cl)cc1 + [H] (hydrogen atom), 114.2